## Bond dissociation enthalpy by substituent (computed, gas phase, 298.15 K, ±2 kJ/mol)

| substituent | molecule | product | bond dissociation enthalpy (kJ/mol) |
| --- | --- | --- | --- |
| methylthio | COC(O)(CCF)SC | COC(O)([CH]CF)SC + [H] | 419 |
| methoxy | COC(O)(CCF)OC | COC(O)([CH]CF)OC + [H] | 425 |
| H | COC(O)CCF | COC(O)[CH]CF + [H] | 427 |
| 4-(trifluoromethyl)phenyl | COC(O)(CCF)c1ccc(C(F)(F)F)cc1 | COC(O)([CH]CF)c1ccc(C(F)(F)F)cc1 + [H] | 428 |
| 4-nitrophenyl | COC(O)(CCF)c1ccc([N+](=O)[O-])cc1 | COC(O)([CH]CF)c1ccc([N+](=O)[O-])cc1 + [H] | 428 |
| fluoromethyl | COC(O)(CF)CCF | COC(O)([CH]CF)CF + [H] | 430 |

| substituent | molecule | product | bond dissociation enthalpy (kJ/mol) |
| --- | --- | --- | --- |
| H | COCOCP(C)C | [CH2]OC + CP(C)C[O] | 340 |
| hydroxymethyl | CP(C)COCOCCO | CP(C)C[O] + [CH2]OCCO | 342 |
| 4-pyridyl | CP(C)COCOCc1ccncc1 | CP(C)C[O] + [CH2]OCc1ccncc1 | 343 |
| fluoro | CP(C)COCOCF | CP(C)C[O] + [CH2]OCF | 345 |
| carboxy | CP(C)COCOCC(=O)O | CP(C)C[O] + [CH2]OCC(=O)O | 347 |
| trifluoromethyl | CP(C)COCOCC(F)(F)F | CP(C)C[O] + [CH2]OCC(F)(F)F | 347 |